## Heats of reaction, computed (isolated molecules, 298.15 K, from a machine-learned potential, ±0.8 kcal/mol)

| reaction | ΔH (kcal/mol) | ΔG (kcal/mol) |
| --- | --- | --- |
| CC(C)(C)COC(=O)C(N)[N+](=O)[O-] + methane (C) ⇌ CC(=O)OCC(C)(C)C + NC[N+](=O)[O-] | 1.7 | -2.2 |
| CC(C)(C)COC(=O)C(N)[N+](=O)[O-] + 3 hydrogen ([H][H]) ⇌ CC(C)(C)COC(=O)C(N)N + 2 water (O) | -106.0 | -103.3 |
| CC(C)(C)COC(=O)C(N)[N+](=O)[O-] + chlorine (ClCl) ⇌ CC(C)(CCl)COC(=O)C(N)[N+](=O)[O-] + hydrogen chloride (Cl) | -28.2 | -27.3 |
| CC(C)(C)COC(=O)C(N)[N+](=O)[O-] + chlorine (ClCl) ⇌ CC(C)(C)C(Cl)OC(=O)C(N)[N+](=O)[O-] + hydrogen chloride (Cl) | -28.0 | -27.5 |